Enthalpies of isomers of C12H14BrNO (calculated, gas phase, 298.15 K, machine-learned potential, ±0.7 kcal/mol):

isomer: enthalpy above the lowest of these (kcal/mol)
- COc1ccc(CC[C@H](Br)CC#N)cc1: 0.0
- C=C[C@H](Br)N/C=C\c1ccc(OC)cc1: 23.3